Relaxed molecules, computed positions (Å). Atoms in no particular order

{"atoms": ["C", "H", "P", "H", "H", "H", "H", "H", "C", "N", "C", "C", "H", "C", "H", "H", "C", "H", "H", "H", "H", "C", "H", "H", "C", "H", "H", "H", "O", "H", "C", "C", "H"],
 "positions": [[0.117, 0.694, -3.683], [1.797, 0.587, -4.978], [0.466, -1.274, 2.326], [0.634, 2.053, -1.29], [-0.629, -1.419, -0.545], [-2.134, -0.924, 1.427], [2.394, -1.214, 3.792], [-2.282, -1.054, -1.007], [-0.876, 0.53, -1.443], [-0.114, -0.02, -2.552], [1.941, -0.501, 3.103], [-0.278, 0.218, 1.526], [-1.718, 1.067, -1.88], [0.705, 0.808, 0.495], [2.682, -0.254, 2.344], [-0.463, 0.963, 2.307], [-0.591, -1.395, 3.825], [1.313, 0.008, 0.056], [-1.595, -1.721, 3.556], [1.219, -1.015, -4.476], [0.253, -0.951, -2.478], [-1.381, -0.624, -0.572], [-0.655, -0.443, 4.353], [-0.705, 2.278, -0.188], [0.915, -0.009, -4.756], [-2.279, 0.716, 0.845], [1.402, 1.482, 0.991], [-0.171, -2.143, 4.497], [-0.298, 1.832, -3.828], [1.679, 0.404, 3.655], [-0.043, 1.525, -0.619], [-1.617, -0.152, 0.856], [0.309, -0.054, -5.659]]}

Bonds of each atom but hydrogen, with their lengths:
C1: N10 1.357, C25 1.511, O29 1.220
P3: C11 1.838, C12 1.849, C17 1.838
C9: N10 1.454, H13 1.090, C22 1.531, C31 1.537
N10: C1 1.357, C9 1.454, H21 1.003
C11: P3 1.838, H7 1.090, H15 1.089, H30 1.092
C12: P3 1.849, C14 1.542, H16 1.095, C32 1.542
C14: C12 1.542, H18 1.097, H27 1.089, C31 1.521
C17: P3 1.838, H19 1.089, H23 1.090, H28 1.090
C22: H5 1.095, H8 1.089, C9 1.531, C32 1.522
C25: C1 1.511, H2 1.087, H20 1.088, H33 1.088
O29: C1 1.220
C31: H4 1.090, C9 1.537, C14 1.521, H24 1.091
C32: H6 1.091, C12 1.542, C22 1.522, H26 1.092

Double bond: C1=O29

SMILES: CC(=O)N[C@@H]1CC[C@H](P(C)C)CC1

Atoms in the order of the SMILES: C25, C1, O29, N10, C9, C31, C14, C12, P3, C17, C11, C32, C22

{"atoms": ["C", "H", "C", "C", "C", "H", "H", "H", "H", "H", "H", "H", "H", "H", "C", "H", "C", "C", "C", "C", "C", "N", "H", "H", "N", "C", "N", "C", "H", "H"],
 "positions": [[1.75, 0.257, 0.786], [1.572, 1.977, -3.45], [-1.101, -2.704, 2.596], [0.453, -0.043, 0.446], [-2.134, -3.181, 1.786], [0.358, 3.266, -3.604], [1.671, 4.667, -2.19], [-3.455, -4.698, 1.526], [-0.89, 1.047, -0.774], [2.037, 4.17, -0.53], [-0.959, -3.128, 3.583], [-0.125, 1.66, -3.054], [-1.608, -1.192, -0.905], [3.118, 1.875, 0.046], [0.663, 2.406, -3.011], [-2.611, -4.771, 2.95], [-1.471, -1.59, 0.092], [1.935, 3.823, -1.555], [2.154, 1.398, 0.03], [1.081, 1.765, -0.746], [-2.311, -2.606, 0.529], [0.062, 0.879, -0.506], [0.503, -1.311, 2.814], [2.362, -0.309, 1.467], [-3.013, -4.164, 2.256], [-0.275, -1.682, 2.161], [0.877, 2.833, -1.631], [-0.438, -1.105, 0.897], [-3.105, -2.963, -0.116], [2.902, 3.426, -1.892]]}

Bonds of each atom but hydrogen, with their lengths:
C1: C4 1.374, C19 1.427, H24 1.076
C3: C5 1.397, H11 1.084, C26 1.384
C4: C1 1.374, N22 1.382, C28 1.458
C5: C3 1.397, C21 1.394, N25 1.400
C15: H2 1.097, H6 1.088, H12 1.086, N27 1.460
C17: H13 1.082, C21 1.389, C28 1.397
C18: H7 1.089, H10 1.087, N27 1.451, H30 1.098
C19: C1 1.427, H14 1.076, C20 1.374
C20: C19 1.374, N22 1.371, N27 1.402
C21: C5 1.394, C17 1.389, H29 1.083
N22: C4 1.382, H9 1.003, C20 1.371
N25: C5 1.400, H8 1.007, H16 1.006
C26: C3 1.384, H23 1.081, C28 1.399
N27: C15 1.460, C18 1.451, C20 1.402
C28: C4 1.458, C17 1.397, C26 1.399

Aromatic bonds: C1:C4, C1:C19, C3:C5, C3:C26, C4:N22, C5:C21, C17:C21, C17:C28, C19:C20, C20:N22, C26:C28

SMILES: CN(C)c1ccc(-c2ccc(N)cc2)[nH]1

Atoms in the order of the SMILES: C18, N27, C15, C20, C19, C1, C4, C28, C17, C21, C5, N25, C3, C26, N22

{"atoms": ["C", "O", "H", "C", "H", "C", "C", "H", "C", "C", "S", "H", "H", "C", "H", "H", "C", "C", "H", "C", "N", "C", "H", "H", "C", "H", "H", "H"],
 "positions": [[-1.684, 0.437, -0.778], [-1.694, 1.732, -0.188], [0.547, -0.296, 2.262], [0.355, 0.833, -2.201], [3.772, -0.631, -3.531], [-0.326, 0.032, -1.283], [0.294, -1.132, -0.84], [-3.108, -0.648, 4.579], [-2.382, -0.303, 3.862], [1.615, 0.48, -2.661], [-2.758, 0.995, 2.811], [-2.401, 0.506, -1.595], [-0.214, -1.762, -0.12], [1.553, -1.499, -1.3], [-0.105, 1.747, -2.549], [-0.92, 2.884, 1.249], [-0.453, -0.077, 2.605], [-1.121, -0.779, 3.647], [-2.047, -0.309, -0.064], [-0.843, 1.843, 0.94], [3.52, -1.022, -2.639], [-1.213, 0.92, 2.058], [2.13, 1.116, -3.369], [0.197, 1.639, 0.666], [2.228, -0.696, -2.218], [-0.689, -1.596, 4.202], [2.018, -2.408, -0.941], [3.73, -2.005, -2.599]]}

Bonds of each atom but hydrogen, with their lengths:
C1: O2 1.423, C6 1.504, H12 1.089, H19 1.095
O2: C1 1.423, C20 1.417
C4: C6 1.396, C10 1.387, H15 1.081
C6: C1 1.504, C4 1.396, C7 1.391
C7: C6 1.391, H13 1.083, C14 1.390
C9: H8 1.077, S11 1.712, C18 1.365
C10: C4 1.387, H23 1.082, C25 1.398
S11: C9 1.712, C22 1.720
C14: C7 1.390, C25 1.394, H27 1.082
C17: H3 1.080, C18 1.423, C22 1.368
C18: C9 1.365, C17 1.423, H26 1.078
C20: O2 1.417, H16 1.089, C22 1.496, H24 1.095
N21: H5 1.006, C25 1.397, H28 1.006
C22: S11 1.720, C17 1.368, C20 1.496
C25: C10 1.398, C14 1.394, N21 1.397

Aromatic bonds: C4:C6, C4:C10, C6:C7, C7:C14, C9:S11, C9:C18, C10:C25, S11:C22, C14:C25, C17:C18, C17:C22

SMILES: Nc1ccc(COCc2cccs2)cc1

Atoms in the order of the SMILES: N21, C25, C10, C4, C6, C1, O2, C20, C22, C17, C18, C9, S11, C7, C14

{"atoms": ["C", "H", "C", "C", "H", "C", "N", "H", "H", "C", "C", "C", "C", "O", "H", "H", "C", "O", "H"],
 "positions": [[-1.231, 0.095, 0.76], [2.347, 0.695, 0.13], [1.808, 0.699, -0.817], [-1.564, -2.112, 0.707], [3.427, -1.18, -3.557], [2.403, -0.014, -1.901], [0.696, 1.308, -0.952], [-1.954, -3.09, 0.486], [0.113, -2.432, 2.146], [-2.017, -0.854, 0.194], [-0.534, -1.829, 1.538], [0.224, 2.022, 0.171], [-1.145, 1.571, 0.639], [-0.313, -0.486, 1.586], [-1.878, 1.902, -0.096], [-1.347, 2.071, 1.585], [2.956, -0.639, -2.774], [0.828, 2.945, 0.656], [-2.816, -0.677, -0.504]]}

Bonds of each atom but hydrogen, with their lengths:
C1: C10 1.356, C13 1.483, O14 1.365
C3: H2 1.090, C6 1.427, N7 1.275
C4: H8 1.076, C10 1.432, C11 1.353
C6: C3 1.427, C17 1.208
N7: C3 1.275, C12 1.412
C10: C1 1.356, C4 1.432, H19 1.076
C11: C4 1.353, H9 1.073, O14 1.362
C12: N7 1.412, C13 1.515, O18 1.205
C13: C1 1.483, C12 1.515, H15 1.090, H16 1.089
O14: C1 1.365, C11 1.362
C17: H5 1.062, C6 1.208
O18: C12 1.205

Double bonds: C3=N7, C12=O18
Triple bond: C6#C17
Aromatic bonds: C1:C10, C1:O14, C4:C10, C4:C11, C11:O14

SMILES: C#C/C=N/C(=O)Cc1ccco1

Atoms in the order of the SMILES: C17, C6, C3, N7, C12, O18, C13, C1, C10, C4, C11, O14

{"atoms": ["O", "C", "C", "H", "H", "C", "C", "C", "H", "H", "N", "H", "C", "H", "C", "H", "C", "H", "H", "C", "H", "H", "C", "H", "N", "H", "C", "C", "H"],
 "positions": [[-1.161, 2.148, 1.58], [-1.755, -1.303, -1.731], [-0.412, -1.162, 1.78], [1.548, -1.127, -2.451], [-2.578, -1.375, 0.239], [0.638, -1.165, -1.863], [1.45, 0.518, 2.038], [0.398, -0.407, 2.535], [0.061, 1.497, -1.208], [-1.514, -1.543, -4.291], [-0.54, 2.024, -0.598], [2.409, 0.059, 1.826], [-0.294, 1.955, 0.748], [0.723, 2.261, 3.168], [-0.597, -1.22, -2.51], [-1.516, 2.018, -0.843], [1.13, 1.679, 1.106], [1.854, 1.879, 0.329], [-2.721, -1.358, -2.215], [0.712, -1.17, -0.476], [-1.173, -1.743, 2.289], [2.504, 2.353, 2.721], [-1.669, -1.316, -0.347], [0.142, -1.469, -4.383], [-0.678, -1.14, -3.902], [0.269, -0.449, 3.609], [1.531, 1.924, 2.535], [-0.441, -1.223, 0.313], [1.682, -1.143, -0.002]]}

Bonds of each atom but hydrogen, with their lengths:
O1: C13 1.217
C2: C15 1.398, H19 1.082, C23 1.387
C3: C8 1.340, H21 1.084, C28 1.469
C6: H4 1.084, C15 1.395, C20 1.389
C7: C8 1.486, H12 1.084, C17 1.523, C27 1.493
C8: C3 1.340, C7 1.486, H26 1.083
N11: H9 1.005, C13 1.370, H16 1.006
C13: O1 1.217, N11 1.370, C17 1.494
C15: C2 1.398, C6 1.395, N25 1.397
C17: C7 1.523, C13 1.494, H18 1.081, C27 1.504
C20: C6 1.389, C28 1.398, H29 1.080
C23: C2 1.387, H5 1.083, C28 1.397
N25: H10 1.006, C15 1.397, H24 1.006
C27: C7 1.493, H14 1.080, C17 1.504, H22 1.080
C28: C3 1.469, C20 1.398, C23 1.397

Double bonds: O1=C13, C3=C8
Aromatic bonds: C2:C15, C2:C23, C6:C15, C6:C20, C20:C28, C23:C28

SMILES: NC(=O)[C@H]1C[C@H]1/C=C\c1ccc(N)cc1

Atoms in the order of the SMILES: N11, C13, O1, C17, C27, C7, C8, C3, C28, C23, C2, C15, N25, C6, C20

{"atoms": ["Cl", "C", "C", "H", "C", "F", "H", "Cl", "H", "C", "C", "C", "H", "H", "C"],
 "positions": [[2.551, 1.344, -2.428], [-1.47, -0.832, 1.443], [1.685, 0.69, 0.041], [0.965, 0.164, 1.986], [-0.752, -0.286, -0.9], [-2.39, -1.626, 0.83], [-1.694, -0.669, -1.261], [-2.342, 0.508, 2.237], [-0.024, 0.243, -2.856], [0.181, 0.222, -1.796], [1.389, 0.708, -1.317], [0.748, 0.178, 0.927], [-1.008, -1.402, 2.243], [2.633, 1.069, 0.391], [-0.471, -0.308, 0.461]]}

Bonds of each atom but hydrogen, with their lengths:
Cl1: C11 1.729
C2: F6 1.361, Cl8 1.785, H13 1.086, C15 1.496
C3: C11 1.390, C12 1.387, H14 1.079
C5: H7 1.079, C10 1.390, C15 1.390
F6: C2 1.361
Cl8: C2 1.785
C10: C5 1.390, H9 1.080, C11 1.387
C11: Cl1 1.729, C3 1.390, C10 1.387
C12: C3 1.387, H4 1.081, C15 1.393
C15: C2 1.496, C5 1.390, C12 1.393

Aromatic bonds: C3:C11, C3:C12, C5:C10, C5:C15, C10:C11, C12:C15

SMILES: F[C@H](Cl)c1ccc(Cl)cc1

Atoms in the order of the SMILES: F6, C2, Cl8, C15, C12, C3, C11, Cl1, C10, C5